**Computed proton affinities of CSc1cnns1 (isolated molecules, 298.15 K, ±1.8 kJ/mol)**

ion formed: atom, proton affinity (kJ/mol)
CSc1c[nH+]ns1: N, 887
CSc1cn[nH+]s1: N, 875
C[SH+]c1cnns1: S, 756